Bond strengths, computed (gas phase, 298.15 K, some bonds left out, ±0.5 kcal/mol)

C=CC1CCC(S(C)(=O)=O)CC1

bond	radicals formed	bond dissociation enthalpy (kcal/mol)
C-S	C=CC1CCC([S](=O)=O)CC1 + [CH3] (methyl radical)	71.0
C-S	C=CC1CC[CH]CC1 + C[S](=O)=O	72.4
C-H	C=C[C]1CCC(S(C)(=O)=O)CC1 + [H] (hydrogen atom)	84.2
C-H	C=CC1CC[C](S(C)(=O)=O)CC1 + [H] (hydrogen atom)	97.4
C-H	C=CC1C[CH]C(S(C)(=O)=O)CC1 + [H] (hydrogen atom)	99.2
C-H	C=CC1[CH]CC(S(C)(=O)=O)CC1 + [H] (hydrogen atom)	99.6
C-C	[CH]=C (vinyl radical) + CS(=O)(=O)C1CC[CH]CC1	100.1
C-H	[CH2]S(=O)(=O)C1CCC(C=C)CC1 + [H] (hydrogen atom)	104.7
C-H	C=[C]C1CCC(S(C)(=O)=O)CC1 + [H] (hydrogen atom)	108.1
C-H	[CH]=CC1CCC(S(C)(=O)=O)CC1 + [H] (hydrogen atom)	111.5

CSCOS(=O)(=O)O

bond	radicals formed	bond dissociation enthalpy (kcal/mol)
C-S	[CH3] (methyl radical) + O=S(=O)(O)OC[S]	76.3
C-S	C[S] + [CH2]OS(=O)(=O)O	76.8
O-S	CSC[O] + O=[S](=O)O	84.1
C-O	[CH2]SC + [O]S(=O)(=O)O	84.3
O-S	CSCO[S](=O)=O + [OH] (hydroxyl radical)	94.5
C-H	[CH2]SCOS(=O)(=O)O + [H] (hydrogen atom)	96.8
C-H	CS[CH]OS(=O)(=O)O + [H] (hydrogen atom)	97.8
O-H	CSCOS([O])(=O)=O + [H] (hydrogen atom)	99.9

CC(C)C1C2C(O)C12

bond	radicals formed	bond dissociation enthalpy (kcal/mol)
C-C	[CH3] (methyl radical) + C[CH]C1C2C(O)C12	86.3
C-C	C[CH]C (isopropyl radical) + OC1C2[CH]C12	90.1
C-H	C[C](C)C1C2C(O)C12 + [H] (hydrogen atom)	95.1
C-O	CC(C)C1C2[CH]C21 + [OH] (hydroxyl radical)	97.1
C-H	CC(C)C1C2[C](O)C21 + [H] (hydrogen atom)	99.2
C-H	CC(C)[C]1C2C(O)C12 + [H] (hydrogen atom)	100.3
C-H	[CH2]C(C)C1C2C(O)C12 + [H] (hydrogen atom)	101.9
C-H	CC(C)C1[C]2C(O)C21 + [H] (hydrogen atom)	111.7

O=C(C[N+](=O)[O-])c1cccc(CO)c1

bond	radicals formed	bond dissociation enthalpy (kcal/mol)
C-N	[CH2]C(=O)c1cccc(CO)c1 + O=[N+][O-]	51.3
C-C	O=[C]c1cccc(CO)c1 + [CH2][N+](=O)[O-]	80.2
C-O	[CH2]c1cccc(C(=O)C[N+](=O)[O-])c1 + [OH] (hydroxyl radical)	81.9
C-H	O=C(C[N+](=O)[O-])c1cccc([CH]O)c1 + [H] (hydrogen atom)	82.8
C-H	O=C([CH][N+](=O)[O-])c1cccc(CO)c1 + [H] (hydrogen atom)	98.1
C-C	O=[C]C[N+](=O)[O-] + OCc1c[c]ccc1	99.6
C-C	O=C(C[N+](=O)[O-])c1c[c]ccc1 + [CH2]O	100.0
O-H	[O]Cc1cccc(C(=O)C[N+](=O)[O-])c1 + [H] (hydrogen atom)	105.2
C-H	O=C(C[N+](=O)[O-])c1[c]c(CO)ccc1 + [H] (hydrogen atom)	112.2
C-H	O=C(C[N+](=O)[O-])c1[c]ccc(CO)c1 + [H] (hydrogen atom)	112.2
C-H	O=C(C[N+](=O)[O-])c1cc[c]c(CO)c1 + [H] (hydrogen atom)	112.8
C-H	O=C(C[N+](=O)[O-])c1c[c]cc(CO)c1 + [H] (hydrogen atom)	113.0

COCC(CCC=O)C1CC1

bond	radicals formed	bond dissociation enthalpy (kcal/mol)
C-C	[CH2]C(COC)C1CC1 + [CH2]C=O	84.1
C-O	[CH3] (methyl radical) + [O]CC(CCC=O)C1CC1	84.2
C-C	[CH2]CC(COC)C1CC1 + [CH]=O (formyl radical)	84.9
C-C	[CH2]OC + O=CCC[CH]C1CC1	85.1
C-O	C[O] (methoxy radical) + [CH2]C(CCC=O)C1CC1	87.3
C-C	COC[CH]C1CC1 + [CH2]CC=O	88.4
C-H	COCC(CC[C]=O)C1CC1 + [H] (hydrogen atom)	89.7
C-H	COCC(C[CH]C=O)C1CC1 + [H] (hydrogen atom)	91.3
C-H	CO[CH]C(CCC=O)C1CC1 + [H] (hydrogen atom)	95.9
C-H	[CH2]OCC(CCC=O)C1CC1 + [H] (hydrogen atom)	97.0
C-H	COC[C](CCC=O)C1CC1 + [H] (hydrogen atom)	97.8
C-C	COC[CH]CCC=O + [CH]1CC1	98.8
C-H	COCC([CH]CC=O)C1CC1 + [H] (hydrogen atom)	99.7
C-H	COCC(CCC=O)[C]1CC1 + [H] (hydrogen atom)	106.6
C-H	COCC(CCC=O)C1[CH]C1 + [H] (hydrogen atom)	108.9

COCNC(=O)NCSC

bond	radicals formed	bond dissociation enthalpy (kcal/mol)
C-S	[CH2]NC(=O)NCOC + C[S]	68.3
C-S	COCNC(=O)NC[S] + [CH3] (methyl radical)	74.7
C-O	C[O] (methoxy radical) + [CH2]NC(=O)NCSC	84.2
C-O	[CH3] (methyl radical) + CSCNC(=O)NC[O]	85.0
C-N	COCNC([NH])=O + [CH2]SC	85.8
C-H	COCNC(=O)N[CH]SC + [H] (hydrogen atom)	92.4
C-N	[CH2]OC + CSCNC([NH])=O	92.5
C-H	[CH2]SCNC(=O)NCOC + [H] (hydrogen atom)	94.7
C-H	CO[CH]NC(=O)NCSC + [H] (hydrogen atom)	95.1
C-N	COCN[C]=O + CSC[NH]	95.5
C-N	COC[NH] + CSCN[C]=O	96.1
C-H	[CH2]OCNC(=O)NCSC + [H] (hydrogen atom)	96.9
N-H	COCNC(=O)[N]CSC + [H] (hydrogen atom)	102.4
N-H	COC[N]C(=O)NCSC + [H] (hydrogen atom)	104.9